# Conformers (computed, isolated molecules, atoms numbered as in the SMILES, hydrogens last, from a machine-learned potential, ±0.004 eV)

## C=C[C@@H](CC(C)=O)[S@@](C)=O

conformer,shape,energy above the lowest (eV)
1,C1-C2-C3-C4 126°; C2-C3-C4-C5 -171°; C3-C4-C5-C6 -151°; C2-C3-S8-C9 118°,0.000
2,C1-C2-C3-C4 130°; C2-C3-C4-C5 -163°; C3-C4-C5-C6 -143°; C2-C3-S8-C9 91°,0.004
3,C1-C2-C3-C4 118°; C2-C3-C4-C5 -77°; C3-C4-C5-C6 168°; C2-C3-S8-C9 75°,0.013
4,C1-C2-C3-C4 -5°; C2-C3-C4-C5 -171°; C3-C4-C5-C6 -150°; C2-C3-S8-C9 121°,0.045
5,C1-C2-C3-C4 -59°; C2-C3-C4-C5 -70°; C3-C4-C5-C6 175°; C2-C3-S8-C9 69°,0.046

## C=C[C@@H](CC(C)=O)[S@](C)=O

conformer,shape,energy above the lowest (eV)
1,C1-C2-C3-C4 122°; C2-C3-C4-C5 -166°; C3-C4-C5-C6 -165°; C2-C3-S8-C9 64°,0.000
2,C1-C2-C3-C4 111°; C2-C3-C4-C5 -75°; C3-C4-C5-C6 159°; C2-C3-S8-C9 57°,0.005
3,C1-C2-C3-C4 140°; C2-C3-C4-C5 -83°; C3-C4-C5-C6 171°; C2-C3-S8-C9 -58°,0.034
4,C1-C2-C3-C4 141°; C2-C3-C4-C5 -158°; C3-C4-C5-C6 -143°; C2-C3-S8-C9 -47°,0.037
5,C1-C2-C3-C4 3°; C2-C3-C4-C5 -80°; C3-C4-C5-C6 172°; C2-C3-S8-C9 -66°,0.042

## C=C[C@@H](CC)[S@](C)=O

conformer,shape,energy above the lowest (eV)
1,C1-C2-C3-C4 120°; C2-C3-C4-C5 -65°; C2-C3-S6-C7 60°,0.000
2,C1-C2-C3-C4 120°; C2-C3-C4-C5 -172°; C2-C3-S6-C7 60°,0.016
3,C1-C2-C3-C4 -8°; C2-C3-C4-C5 -77°; C2-C3-S6-C7 -72°,0.041
4,C1-C2-C3-C4 113°; C2-C3-C4-C5 53°; C2-C3-S6-C7 65°,0.063
5,C1-C2-C3-C4 -48°; C2-C3-C4-C5 -65°; C2-C3-S6-C7 52°,0.064

## C=C[C@@H](CCl)[S@@](C)=O

conformer,shape,energy above the lowest (eV)
1,C1-C2-C3-C4 127°; C2-C3-C4-Cl5 57°; C2-C3-S6-C7 72°,0.000
2,C1-C2-C3-C4 127°; C2-C3-C4-Cl5 -67°; C2-C3-S6-C7 74°,0.008
3,C1-C2-C3-C4 145°; C2-C3-C4-Cl5 60°; C2-C3-S6-C7 -38°,0.080
4,C1-C2-C3-C4 4°; C2-C3-C4-Cl5 -77°; C2-C3-S6-C7 -63°,0.087
5,C1-C2-C3-C4 124°; C2-C3-C4-Cl5 -67°; C2-C3-S6-C7 163°,0.096

## C=C[C@@H](CCl)[S@](C)=O

conformer,shape,energy above the lowest (eV)
1,C1-C2-C3-C4 116°; C2-C3-C4-Cl5 -174°; C2-C3-S6-C7 59°,0.000
2,C1-C2-C3-C4 121°; C2-C3-C4-Cl5 -68°; C2-C3-S6-C7 58°,0.009
3,C1-C2-C3-C4 148°; C2-C3-C4-Cl5 -72°; C2-C3-S6-C7 -60°,0.029
4,C1-C2-C3-C4 -1°; C2-C3-C4-Cl5 -75°; C2-C3-S6-C7 -69°,0.039
5,C1-C2-C3-C4 143°; C2-C3-C4-Cl5 44°; C2-C3-S6-C7 -56°,0.039

## C=C[C@@H](COC)[S@@](C)=O

conformer,shape,energy above the lowest (eV)
1,C1-C2-C3-C4 131°; C2-C3-C4-O5 56°; C3-C4-O5-C6 172°; C2-C3-S7-C8 76°,0.000
2,C1-C2-C3-C4 149°; C2-C3-C4-O5 60°; C3-C4-O5-C6 -177°; C2-C3-S7-C8 -43°,0.043
3,C1-C2-C3-C4 124°; C2-C3-C4-O5 -166°; C3-C4-O5-C6 -176°; C2-C3-S7-C8 162°,0.068
4,C1-C2-C3-C4 -4°; C2-C3-C4-O5 67°; C3-C4-O5-C6 180°; C2-C3-S7-C8 -49°,0.074